**Vibrations of O=Cc1cc(-c2ccc(Cl)cc2)[nH]n1, C10H7ClN2O (calculated, isolated molecules, harmonic)**

Harmonic vibrations (cm^-1): 40, 54, 80, 131, 157, 189, 258, 275, 301, 386, 413, 444, 486, 519, 547, 572, 639, 682, 702, 730, 742, 782, 833, 842, 853, 966, 980, 984, 1008, 1016, 1035, 1081, 1123, 1125, 1200, 1206, 1213, 1285, 1318, 1334, 1379, 1420, 1451, 1479, 1500, 1528, 1604, 1621, 1658, 1756, 2976, 3181, 3194, 3215, 3217, 3277, 3662
Zero-point energy: 398.7 kJ/mol
Entropy at 298.15 K (vibrations below 60 cm^-1 counted as 60): 451.1 J/(mol K)
Rotational constants (GHz): 2.467, 0.228, 0.211